## Geometry, calculated (gas phase, Å, at the energy minimum)

### O=C(OCC(F)(F)F)c1cccc(/C=N\c2ncno2)c1, C12H8F3N3O3

Rotational constants (GHz): 0.410, 0.249, 0.170

29
O=C(OCC(F)(F)F)c1cccc(/C=N\c2ncno2)c1 C12H8F3N3O3
O -0.349 -3.092 -1.006
C -0.109 -1.960 -0.673
O 0.175 -0.981 -1.556
C 0.169 -1.404 -2.909
C 0.553 -0.204 -3.737
F 1.757 0.263 -3.410
F -0.319 0.796 -3.600
F 0.580 -0.550 -5.027
C -0.090 -1.473 0.730
C -0.381 -2.390 1.741
C -0.356 -1.983 3.066
C -0.046 -0.664 3.377
C 0.217 0.266 2.368
C 0.512 1.647 2.788
N 0.442 2.739 2.130
C -0.050 2.769 0.843
N 0.587 3.071 -0.246
C -0.425 2.997 -1.171
N -1.601 2.697 -0.703
O -1.357 2.542 0.676
C 0.208 -0.151 1.035
H 0.891 -2.200 -3.076
H -0.820 -1.743 -3.209
H -0.614 -3.409 1.469
H -0.570 -2.689 3.855
H -0.016 -0.346 4.411
H 0.837 1.750 3.821
H -0.278 3.172 -2.223
H 0.453 0.530 0.235

### COCO/C=C/c1ccc(OC)cc1, C11H14O3

Rotational constants (GHz): 2.381, 0.238, 0.223

28
COCO/C=C/c1ccc(OC)cc1 C11H14O3
C -2.804 1.736 3.581
O -2.085 2.410 2.562
C -2.785 2.474 1.365
O -3.042 1.215 0.787
C -1.976 0.546 0.261
C -0.679 0.851 0.387
C 0.382 0.069 -0.260
C 1.645 -0.007 0.342
C 2.664 -0.763 -0.208
C 2.448 -1.470 -1.392
O 3.506 -2.190 -1.855
C 3.316 -2.895 -3.065
C 1.209 -1.392 -2.022
C 0.196 -0.620 -1.457
H -2.195 1.786 4.478
H -2.979 0.694 3.315
H -3.764 2.226 3.765
H -3.776 2.909 1.514
H -2.183 3.078 0.687
H -2.314 -0.318 -0.293
H -0.372 1.660 1.034
H 1.823 0.529 1.266
H 3.635 -0.824 0.262
H 2.517 -3.634 -2.972
H 4.254 -3.401 -3.267
H 3.085 -2.215 -3.887
H 1.023 -1.909 -2.950
H -0.749 -0.544 -1.977

### COCO/C=C\c1ccc(OC)cc1, C11H14O3

Rotational constants (GHz): 1.783, 0.271, 0.251

28
COCO/C=C\c1ccc(OC)cc1 C11H14O3
C -0.748 -3.468 2.119
O 0.421 -3.240 2.892
C 1.537 -2.997 2.107
O 1.420 -1.818 1.340
C 1.402 -0.675 2.086
C 0.998 0.510 1.615
C 0.460 0.852 0.300
C 0.344 -0.056 -0.767
C -0.193 0.335 -1.978
C -0.631 1.647 -2.172
O -1.148 1.926 -3.399
C -1.602 3.247 -3.613
C -0.518 2.567 -1.135
C 0.024 2.159 0.081
H -0.588 -4.291 1.418
H -1.536 -3.734 2.816
H -1.033 -2.574 1.564
H 2.382 -2.922 2.792
H 1.693 -3.790 1.373
H 1.750 -0.784 3.106
H 1.077 1.325 2.322
H 0.682 -1.072 -0.641
H -0.283 -0.363 -2.798
H -2.398 3.510 -2.914
H -1.988 3.271 -4.626
H -0.786 3.966 -3.516
H -0.842 3.589 -1.253
H 0.106 2.882 0.882

### COC(=O)[C@H]1CCCC[C@H]1C1CC1, C11H18O2

Rotational constants (GHz): 0.927, 0.709, 0.483

31
COC(=O)[C@H]1CCCC[C@H]1C1CC1 C11H18O2
C -1.293 3.539 0.900
O -0.209 2.645 0.630
C -0.574 1.359 0.463
O -1.724 0.998 0.516
C 0.642 0.488 0.255
C 1.251 0.137 1.623
C 0.393 -0.862 2.390
C 0.193 -2.134 1.572
C -0.446 -1.821 0.223
C 0.354 -0.780 -0.562
C -0.291 -0.462 -1.886
C 0.024 -1.315 -3.080
C 0.553 0.093 -2.998
H -2.019 3.509 0.091
H -1.787 3.268 1.829
H -0.845 4.524 0.977
H 1.359 1.100 -0.294
H 1.408 1.049 2.200
H 2.236 -0.303 1.443
H -0.582 -0.419 2.612
H 0.865 -1.093 3.345
H -0.425 -2.845 2.122
H 1.165 -2.611 1.415
H -0.523 -2.727 -0.382
H -1.459 -1.445 0.377
H 1.340 -1.214 -0.775
H -1.305 -0.090 -1.820
H -0.766 -1.519 -3.787
H 0.730 -2.121 -2.941
H 1.610 0.215 -2.805
H 0.123 0.837 -3.651

### COC(=O)[C@H]1CCCC[C@@H]1C1CC1, C11H18O2

Rotational constants (GHz): 1.006, 0.688, 0.459

31
COC(=O)[C@H]1CCCC[C@@H]1C1CC1 C11H18O2
C -2.317 -0.916 2.927
O -2.046 -0.435 1.607
C -0.856 0.174 1.474
O -0.090 0.331 2.393
C -0.599 0.629 0.060
C -0.346 2.138 0.047
C -0.017 2.631 -1.357
C 1.174 1.876 -1.933
C 0.922 0.373 -1.919
C 0.596 -0.144 -0.520
C 0.338 -1.629 -0.537
C 1.500 -2.577 -0.558
C 0.642 -2.467 0.674
H -1.567 -1.646 3.221
H -2.312 -0.095 3.639
H -3.298 -1.374 2.875
H -1.485 0.401 -0.537
H 0.487 2.352 0.721
H -1.220 2.661 0.440
H 0.185 3.702 -1.334
H -0.886 2.485 -2.006
H 1.384 2.213 -2.949
H 2.062 2.097 -1.334
H 0.083 0.139 -2.584
H 1.788 -0.168 -2.304
H 1.455 0.048 0.135
H -0.531 -1.928 -1.113
H 2.490 -2.144 -0.512
H 1.424 -3.474 -1.153
H -0.021 -3.289 0.902
H 1.060 -1.965 1.533